Conformers (calculated, isolated molecules, atoms numbered as in the SMILES, hydrogens last, ±0.1 kcal/mol)

COC(=O)[C@H]1CC[C@H](F)[C@@]1(Sc1ccnnc1)[C@H](N)Cl

conformer,shape,ΔE (kcal/mol)
1,C1-O2-C3-O4 -1°; O2-C3-C5-C6 96°; C8-C10-S11-C12 -156°; C10-S11-C12-C13 -95°; C8-C10-C18-N19 -68°,0.00
2,C1-O2-C3-O4 4°; O2-C3-C5-C6 -31°; C8-C10-S11-C12 -140°; C10-S11-C12-C13 -71°; C8-C10-C18-N19 167°; hydrogen bond N19-H···O4 2.14 Å,0.25
3,C1-O2-C3-O4 -5°; O2-C3-C5-C6 157°; C8-C10-S11-C12 -63°; C10-S11-C12-C13 105°; C8-C10-C18-N19 -46°,2.69
4,C1-O2-C3-O4 5°; O2-C3-C5-C6 -30°; C8-C10-S11-C12 60°; C10-S11-C12-C13 -78°; C8-C10-C18-N19 -43°,3.68

O=C(Nc1ncncn1)[C@H]1NC[C@H]2COCN[C@@H]21

conformer,shape,ΔE (kcal/mol)
1,O1-C2-N3-C4 173°; C2-N3-C4-N5 176°; O1-C2-C10-N11 -20°; C12 on C13 equatorial; C10 on C18 equatorial; hydrogen bond N11-H···O1 2.19 Å,0.00
2,O1-C2-N3-C4 1°; C2-N3-C4-N5 -2°; O1-C2-C10-N11 -179°; C12 on C13 equatorial; C10 on C18 equatorial; hydrogen bond N3-H···N11 2.09 Å,1.58
3,O1-C2-N3-C4 -171°; C2-N3-C4-N5 -1°; O1-C2-C10-N11 -116°; C12 on C13 equatorial; C10 on C18 equatorial; hydrogen bond N11-H···N5 2.27 Å,2.40
4,O1-C2-N3-C4 -173°; C2-N3-C4-N5 -1°; O1-C2-C10-N11 -115°; hydrogen bond N11-H···N5 2.29 Å,4.62

O=C(Nc1ncncn1)[C@H]1NC[C@@H]2COCN[C@H]21

conformer,shape,ΔE (kcal/mol)
1,O1-C2-N3-C4 -179°; C2-N3-C4-N5 169°; O1-C2-C10-N11 -16°; C12 on C13 equatorial; C10 on C18 equatorial; hydrogen bond N11-H···O1 2.16 Å,0.00
2,O1-C2-N3-C4 2°; C2-N3-C4-N5 -168°; O1-C2-C10-N11 -7°; C12 on C13 equatorial; C10 on C18 equatorial; hydrogen bond N11-H···O1 2.18 Å,1.12
3,O1-C2-N3-C4 4°; C2-N3-C4-N5 0°; O1-C2-C10-N11 167°; C12 on C13 equatorial; C10 on C18 equatorial; hydrogen bond N3-H···N11 2.11 Å,2.28
4,O1-C2-N3-C4 -178°; C2-N3-C4-N5 173°; O1-C2-C10-N11 -107°; C12 on C13 equatorial; C10 on C18 equatorial; hydrogen bond N17-H···O1 2.25 Å,2.42
5,O1-C2-N3-C4 -175°; C2-N3-C4-N5 -1°; O1-C2-C10-N11 -19°; hydrogen bond N11-H···O1 2.15 Å,2.67

N#CCOC(=O)CC1CC1

conformer,shape,ΔE (kcal/mol)
1,C2-C3-O4-C5 77°; C3-O4-C5-O6 2°; O4-C5-C7-C8 -170°; C5-C7-C8-C9 87°,0.00
2,C2-C3-O4-C5 -80°; C3-O4-C5-O6 -1°; O4-C5-C7-C8 -178°; C5-C7-C8-C9 156°,0.06
3,C2-C3-O4-C5 -179°; C3-O4-C5-O6 -1°; O4-C5-C7-C8 173°; C5-C7-C8-C9 -87°,0.12
4,C2-C3-O4-C5 179°; C3-O4-C5-O6 -1°; O4-C5-C7-C8 -73°; C5-C7-C8-C9 -147°,0.18

19
N#CCOC(=O)CC1CC1 conformer 1, 0.00 kcal/mol
N -3.438 -3.077 -0.479
C -3.232 -1.949 -0.622
C -3.001 -0.509 -0.788
O -2.010 -0.035 0.115
C -0.732 -0.341 -0.247
O -0.470 -0.923 -1.262
C 0.241 0.127 0.799
C 1.665 0.041 0.337
C 2.258 1.195 -0.415
C 2.693 0.912 0.998
H -2.709 -0.313 -1.817
H -3.910 0.030 -0.544
H -0.021 1.148 1.081
H 0.069 -0.487 1.687
H 1.985 -0.943 0.028
H 2.949 0.977 -1.214
H 1.629 2.058 -0.581
H 2.355 1.585 1.772
H 3.679 0.503 1.152

19
N#CCOC(=O)CC1CC1 conformer 2, 0.06 kcal/mol
N -0.072 -2.705 3.401
C 0.488 -2.700 2.391
C 1.232 -2.705 1.126
O 1.417 -1.387 0.626
C 0.332 -0.874 -0.020
O -0.687 -1.490 -0.162
C 0.622 0.516 -0.514
C -0.560 1.142 -1.192
C -0.653 2.639 -1.251
C -1.582 1.856 -0.361
H 2.227 -3.103 1.298
H 0.700 -3.320 0.404
H 0.942 1.113 0.342
H 1.486 0.452 -1.179
H -0.938 0.597 -2.045
H -1.061 3.085 -2.144
H 0.132 3.209 -0.776
H -1.410 1.903 0.705
H -2.617 1.773 -0.650

19
N#CCOC(=O)CC1CC1 conformer 3, 0.12 kcal/mol
N 3.817 0.603 -3.561
C 2.890 0.903 -2.943
C 1.716 1.326 -2.179
O 1.254 0.194 -1.445
C 0.144 0.453 -0.708
O -0.374 1.536 -0.682
C -0.317 -0.784 0.013
C -1.437 -0.505 0.971
C -1.109 -0.065 2.366
C -1.657 -1.445 2.119
H 1.982 2.137 -1.504
H 0.942 1.685 -2.855
H -0.608 -1.510 -0.749
H 0.542 -1.215 0.530
H -2.318 -0.064 0.527
H -1.754 0.662 2.832
H -0.064 0.019 2.629
H -0.978 -2.280 2.219
H -2.672 -1.649 2.420

19
N#CCOC(=O)CC1CC1 conformer 4, 0.18 kcal/mol
N 4.797 -0.346 -0.161
C 3.811 -0.214 0.425
C 2.581 -0.032 1.195
O 1.510 -0.554 0.413
C 0.303 -0.463 1.026
O 0.173 -0.003 2.129
C -0.793 -0.961 0.129
C -1.064 0.035 -0.974
C -2.465 0.179 -1.491
C -1.858 1.268 -0.649
H 2.653 -0.558 2.145
H 2.423 1.024 1.402
H -1.680 -1.092 0.745
H -0.505 -1.924 -0.291
H -0.266 0.147 -1.693
H -3.227 -0.437 -1.039
H -2.597 0.366 -2.545
H -2.211 1.373 0.367
H -1.584 2.192 -1.134